# Bonds broken and formed, computed (gas phase, 298.15 K, bond dissociation enthalpies in kcal/mol, from a machine-learned potential, ±0.5 kcal/mol)

ClN1CCCO1 + water (O) → ON1CCCO1 + hydrogen chloride (Cl): ΔH 7.0 kcal/mol
  broken: N-Cl in ClN1CCCO1 46.1, O-H in water (O) 118.6
  formed: N-O in ON1CCCO1 54.7, Cl-H in hydrogen chloride (Cl) 103.0

CSSCC(N)=O + methane (C) → CSSCC(C)=O + ammonia (N): ΔH 12.2 kcal/mol
  broken: C-N in CSSCC(N)=O 99.3, C-H in methane (C) 104.7
  formed: C-C in CSSCC(C)=O 84.6, N-H in ammonia (N) 107.2

OCCc1cn[nH]n1 + water (O) → hydrogen peroxide (OO) + CCc1cn[nH]n1: ΔH 63.1 kcal/mol
  broken: O-C in OCCc1cn[nH]n1 96.3, O-H in water (O) 118.6
  formed: O-O in hydrogen peroxide (OO) 50.1, C-H in CCc1cn[nH]n1 101.7

C#CCC(C)(C)CO + water (O) → CC(C)(O)CO + propyne (C#CC): ΔH 7.1 kcal/mol
  broken: C-C in C#CCC(C)(C)CO 77.9, O-H in water (O) 118.6
  formed: C-O in CC(C)(O)CO 97.9, C-H in propyne (C#CC) 91.5